Calculated bond lengths and angles of COC/C=C\[C@@H]1C[C@@H]1Cc1ccccc1 (gas phase, atoms numbered as in the SMILES, hydrogens last)

| bond | length (Å) |
| --- | --- |
| C1-O2 | 1.407 |
| O2-C3 | 1.415 |
| C3-C4 | 1.491 |
| C4=C5 | 1.336 |
| C5-C6 | 1.487 |
| C6-C7 | 1.505 |
| C7-C8 | 1.500 |
| C8-C9 | 1.509 |
| C9-C10 | 1.510 |
| C10:C11 | 1.396 |
| C11:C12 | 1.390 |
| C12:C13 | 1.391 |
| C13:C14 | 1.390 |
| C14:C15 | 1.391 |
| C8-C6 | 1.514 |
| C15:C10 | 1.394 |
| C1-H16 | 1.086 |
| C1-H17 | 1.095 |
| C1-H18 | 1.095 |
| C3-H19 | 1.099 |
| C3-H20 | 1.096 |
| C4-H21 | 1.083 |
| C5-H22 | 1.084 |
| C6-H23 | 1.082 |
| C7-H24 | 1.082 |
| C7-H25 | 1.079 |
| C8-H26 | 1.082 |
| C9-H27 | 1.091 |
| C9-H28 | 1.094 |
| C11-H29 | 1.082 |
| C12-H30 | 1.081 |
| C13-H31 | 1.081 |
| C14-H32 | 1.081 |
| C15-H33 | 1.083 |

| angle | value (degrees) |
| --- | --- |
| C1-O2-C3 | 110.9 |
| O2-C3-C4 | 108.8 |
| C3-C4-C5 | 125.0 |
| C4-C5-C6 | 124.7 |
| C5-C6-C7 | 119.8 |
| C5-C6-C8 | 120.8 |
| C7-C6-C8 | 59.6 |
| C6-C7-C8 | 60.5 |
| C7-C8-C9 | 120.3 |
| C7-C8-C6 | 59.9 |
| C9-C8-C6 | 120.0 |
| C8-C9-C10 | 113.5 |
| C9-C10-C11 | 121.1 |
| C9-C10-C15 | 120.6 |